Geometry of CN(C)/C=C/C(N)=O, C5H10N2O (calculated, isolated molecules, Å, at the energy minimum)

Rotational constants (GHz): 4.938, 0.984, 0.833

18
C5H10N2O
H -0.84 -2.68 -1.15
H -0.76 0.66 1.30
H -1.88 -1.17 1.92
N -0.84 -1.04 0.12
H 2.03 2.59 -1.52
H 1.95 3.88 -0.39
N 1.82 2.91 -0.60
H -2.15 -2.52 0.81
O 0.40 2.77 1.16
C 0.54 0.90 -0.31
H 0.78 -2.07 -0.77
C -1.40 -1.83 1.20
C 0.87 2.26 0.16
H -0.28 -1.18 -1.88
H 1.02 0.51 -1.19
C -0.26 -1.78 -0.98
C -0.36 0.19 0.41
H -0.63 -2.41 1.72